A distorted molecule, calculated positions (pm), displacements from the relaxed shape (pm), forces (nN, ±0.014) and work on the way back, half of force times distance (zJ). Atoms in the order of the SMILES, hydrogens last

N#C[C@H](Cl)Cc1ccccc1

19
positions, displacements, forces, work
N -221.3 38.8 268.3 0.3 19.7 10.2 5.552 -14.708 -12.821 209
C -180.2 -65.7 177.6 2.0 -0.9 -11.4 -8.729 21.473 17.912 120
C -118.7 -157.4 102.5 9.8 11.9 0.7 -11.282 -8.035 -5.954 105
Cl -148.1 -311.5 194.4 8.7 16.8 15.9 -1.445 -1.630 0.266 18
C 12.9 -158.1 85.5 -7.8 -8.9 11.6 14.992 1.428 -8.880 116
C 40.2 -29.0 -4.8 -4.4 -6.0 -0.1 1.185 2.483 2.523 10
C 40.4 -20.7 -143.6 -0.2 5.1 0.4 -0.698 -2.595 -7.002 8
C 57.8 98.2 -229.6 -1.0 7.7 -11.8 4.368 0.658 26.114 154
C 101.8 221.4 -145.4 20.8 10.1 7.0 -5.984 -8.814 -3.034 117
C 78.7 214.9 -6.8 -6.4 -0.2 6.7 3.132 3.738 0.273 9
C 54.9 92.4 67.0 -12.0 -6.0 7.0 1.060 1.312 -6.628 33
H -180.7 -157.6 -0.2 4.0 11.9 -8.9 2.026 -0.792 3.066 14
H 67.4 -245.1 23.7 12.7 -9.0 5.9 -3.229 2.302 2.089 25
H 64.7 -159.0 177.6 -9.1 -11.6 8.7 1.229 0.903 1.501 4
H 24.7 -122.9 -205.9 0.6 -3.0 -10.9 0.316 3.664 2.517 19
H 45.4 96.0 -319.2 -10.8 9.2 6.5 -1.792 -0.369 -16.695 46
H 97.4 304.5 -208.4 1.9 2.6 1.1 1.106 2.951 -0.068 -5
H 106.7 326.8 29.8 4.4 18.3 -7.9 -1.657 -4.922 0.681 51
H 58.8 80.0 168.2 -10.6 -21.9 0.1 -0.152 0.951 4.139 9

Sum of the work: 1066 zJ. Energy above the relaxed shape: 1174 zJ